## Bond strengths, calculated (gas phase, 298.15 K, machine-learned potential, ±2 kJ/mol)

### OCCNc1cccc(C2CC2)c1

{"bond": "C-N", "radicals_formed": "[CH2]CO + [NH]c1cccc(C2CC2)c1", "bond_dissociation_enthalpy_kj_per_mol": 309.1}
{"bond": "C-C", "radicals_formed": "[CH2]O + [CH2]Nc1cccc(C2CC2)c1", "bond_dissociation_enthalpy_kj_per_mol": 328.0}
{"bond": "N-H", "radicals_formed": "OCC[N]c1cccc(C2CC2)c1 + hydrogen atom ([H])", "bond_dissociation_enthalpy_kj_per_mol": 361.5}
{"bond": "C-H", "radicals_formed": "OC[CH]Nc1cccc(C2CC2)c1 + hydrogen atom ([H])", "bond_dissociation_enthalpy_kj_per_mol": 374.7}
{"bond": "C-H", "radicals_formed": "O[CH]CNc1cccc(C2CC2)c1 + hydrogen atom ([H])", "bond_dissociation_enthalpy_kj_per_mol": 395.1}
{"bond": "C-O", "radicals_formed": "hydroxyl radical ([OH]) + [CH2]CNc1cccc(C2CC2)c1", "bond_dissociation_enthalpy_kj_per_mol": 398.0}
{"bond": "C-H", "radicals_formed": "OCCNc1cccc([C]2CC2)c1 + hydrogen atom ([H])", "bond_dissociation_enthalpy_kj_per_mol": 406.9}
{"bond": "C-N", "radicals_formed": "[NH]CCO + [c]1cccc(C2CC2)c1", "bond_dissociation_enthalpy_kj_per_mol": 415.2}
{"bond": "O-H", "radicals_formed": "[O]CCNc1cccc(C2CC2)c1 + hydrogen atom ([H])", "bond_dissociation_enthalpy_kj_per_mol": 439.3}
{"bond": "C-H", "radicals_formed": "OCCNc1cccc(C2[CH]C2)c1 + hydrogen atom ([H])", "bond_dissociation_enthalpy_kj_per_mol": 453.6}
{"bond": "C-H", "radicals_formed": "OCCNc1[c]c(C2CC2)ccc1 + hydrogen atom ([H])", "bond_dissociation_enthalpy_kj_per_mol": 467.5}
{"bond": "C-C", "radicals_formed": "OCCNc1c[c]ccc1 + [CH]1CC1", "bond_dissociation_enthalpy_kj_per_mol": 468.3}
{"bond": "C-H", "radicals_formed": "OCCNc1c[c]cc(C2CC2)c1 + hydrogen atom ([H])", "bond_dissociation_enthalpy_kj_per_mol": 468.8}
{"bond": "C-H", "radicals_formed": "OCCNc1[c]ccc(C2CC2)c1 + hydrogen atom ([H])", "bond_dissociation_enthalpy_kj_per_mol": 471.3}
{"bond": "C-H", "radicals_formed": "OCCNc1cc[c]c(C2CC2)c1 + hydrogen atom ([H])", "bond_dissociation_enthalpy_kj_per_mol": 472.1}

### OCCNc1cccc(CO)c1

{"bond": "C-N", "radicals_formed": "[CH2]CO + [NH]c1cccc(CO)c1", "bond_dissociation_enthalpy_kj_per_mol": 312.0}
{"bond": "C-C", "radicals_formed": "[CH2]O + [CH2]Nc1cccc(CO)c1", "bond_dissociation_enthalpy_kj_per_mol": 330.3}
{"bond": "C-O", "radicals_formed": "[CH2]c1cccc(NCCO)c1 + hydroxyl radical ([OH])", "bond_dissociation_enthalpy_kj_per_mol": 341.6}
{"bond": "C-H", "radicals_formed": "O[CH]c1cccc(NCCO)c1 + hydrogen atom ([H])", "bond_dissociation_enthalpy_kj_per_mol": 349.2}
{"bond": "N-H", "radicals_formed": "OCC[N]c1cccc(CO)c1 + hydrogen atom ([H])", "bond_dissociation_enthalpy_kj_per_mol": 365.4}
{"bond": "C-H", "radicals_formed": "OC[CH]Nc1cccc(CO)c1 + hydrogen atom ([H])", "bond_dissociation_enthalpy_kj_per_mol": 376.1}
{"bond": "C-H", "radicals_formed": "O[CH]CNc1cccc(CO)c1 + hydrogen atom ([H])", "bond_dissociation_enthalpy_kj_per_mol": 393.4}
{"bond": "C-O", "radicals_formed": "hydroxyl radical ([OH]) + [CH2]CNc1cccc(CO)c1", "bond_dissociation_enthalpy_kj_per_mol": 399.5}
{"bond": "C-C", "radicals_formed": "OCCNc1c[c]ccc1 + [CH2]O", "bond_dissociation_enthalpy_kj_per_mol": 414.8}
{"bond": "C-N", "radicals_formed": "[NH]CCO + OCc1c[c]ccc1", "bond_dissociation_enthalpy_kj_per_mol": 418.2}
{"bond": "O-H", "radicals_formed": "[O]Cc1cccc(NCCO)c1 + hydrogen atom ([H])", "bond_dissociation_enthalpy_kj_per_mol": 438.4}
{"bond": "O-H", "radicals_formed": "[O]CCNc1cccc(CO)c1 + hydrogen atom ([H])", "bond_dissociation_enthalpy_kj_per_mol": 441.7}
{"bond": "C-H", "radicals_formed": "OCCNc1c[c]cc(CO)c1 + hydrogen atom ([H])", "bond_dissociation_enthalpy_kj_per_mol": 470.7}
{"bond": "C-H", "radicals_formed": "OCCNc1[c]c(CO)ccc1 + hydrogen atom ([H])", "bond_dissociation_enthalpy_kj_per_mol": 472.3}
{"bond": "C-H", "radicals_formed": "OCCNc1[c]ccc(CO)c1 + hydrogen atom ([H])", "bond_dissociation_enthalpy_kj_per_mol": 474.0}
{"bond": "C-H", "radicals_formed": "OCCNc1cc[c]c(CO)c1 + hydrogen atom ([H])", "bond_dissociation_enthalpy_kj_per_mol": 476.3}

### OCCNc1cccc(F)c1

{"bond": "C-N", "radicals_formed": "[CH2]CO + [NH]c1cccc(F)c1", "bond_dissociation_enthalpy_kj_per_mol": 315.7}
{"bond": "C-C", "radicals_formed": "[CH2]O + [CH2]Nc1cccc(F)c1", "bond_dissociation_enthalpy_kj_per_mol": 330.6}
{"bond": "N-H", "radicals_formed": "OCC[N]c1cccc(F)c1 + hydrogen atom ([H])", "bond_dissociation_enthalpy_kj_per_mol": 369.1}
{"bond": "C-H", "radicals_formed": "OC[CH]Nc1cccc(F)c1 + hydrogen atom ([H])", "bond_dissociation_enthalpy_kj_per_mol": 376.9}
{"bond": "C-H", "radicals_formed": "O[CH]CNc1cccc(F)c1 + hydrogen atom ([H])", "bond_dissociation_enthalpy_kj_per_mol": 394.0}
{"bond": "C-O", "radicals_formed": "hydroxyl radical ([OH]) + [CH2]CNc1cccc(F)c1", "bond_dissociation_enthalpy_kj_per_mol": 400.3}
{"bond": "C-N", "radicals_formed": "[NH]CCO + Fc1c[c]ccc1", "bond_dissociation_enthalpy_kj_per_mol": 420.4}
{"bond": "O-H", "radicals_formed": "[O]CCNc1cccc(F)c1 + hydrogen atom ([H])", "bond_dissociation_enthalpy_kj_per_mol": 442.2}
{"bond": "C-H", "radicals_formed": "OCCNc1c[c]cc(F)c1 + hydrogen atom ([H])", "bond_dissociation_enthalpy_kj_per_mol": 471.3}
{"bond": "C-H", "radicals_formed": "OCCNc1[c]ccc(F)c1 + hydrogen atom ([H])", "bond_dissociation_enthalpy_kj_per_mol": 475.1}
{"bond": "C-H", "radicals_formed": "OCCNc1[c]c(F)ccc1 + hydrogen atom ([H])", "bond_dissociation_enthalpy_kj_per_mol": 481.7}
{"bond": "C-H", "radicals_formed": "OCCNc1cc[c]c(F)c1 + hydrogen atom ([H])", "bond_dissociation_enthalpy_kj_per_mol": 486.1}
{"bond": "C-F", "radicals_formed": "OCCNc1c[c]ccc1 + fluorine atom ([F])", "bond_dissociation_enthalpy_kj_per_mol": 530.6}

### OCCNc1cccc(O)c1

{"bond": "C-N", "radicals_formed": "[CH2]CO + [NH]c1cccc(O)c1", "bond_dissociation_enthalpy_kj_per_mol": 311.5}
{"bond": "C-C", "radicals_formed": "[CH2]O + [CH2]Nc1cccc(O)c1", "bond_dissociation_enthalpy_kj_per_mol": 330.0}
{"bond": "O-H", "radicals_formed": "[O]c1cccc(NCCO)c1 + hydrogen atom ([H])", "bond_dissociation_enthalpy_kj_per_mol": 360.3}
{"bond": "N-H", "radicals_formed": "OCC[N]c1cccc(O)c1 + hydrogen atom ([H])", "bond_dissociation_enthalpy_kj_per_mol": 365.0}
{"bond": "C-H", "radicals_formed": "OC[CH]Nc1cccc(O)c1 + hydrogen atom ([H])", "bond_dissociation_enthalpy_kj_per_mol": 375.9}
{"bond": "C-H", "radicals_formed": "O[CH]CNc1cccc(O)c1 + hydrogen atom ([H])", "bond_dissociation_enthalpy_kj_per_mol": 393.3}
{"bond": "C-O", "radicals_formed": "hydroxyl radical ([OH]) + [CH2]CNc1cccc(O)c1", "bond_dissociation_enthalpy_kj_per_mol": 399.3}
{"bond": "C-N", "radicals_formed": "[NH]CCO + Oc1c[c]ccc1", "bond_dissociation_enthalpy_kj_per_mol": 418.9}
{"bond": "O-H", "radicals_formed": "[O]CCNc1cccc(O)c1 + hydrogen atom ([H])", "bond_dissociation_enthalpy_kj_per_mol": 440.6}
{"bond": "C-O", "radicals_formed": "OCCNc1c[c]ccc1 + hydroxyl radical ([OH])", "bond_dissociation_enthalpy_kj_per_mol": 466.9}
{"bond": "C-H", "radicals_formed": "OCCNc1c[c]cc(O)c1 + hydrogen atom ([H])", "bond_dissociation_enthalpy_kj_per_mol": 470.4}
{"bond": "C-H", "radicals_formed": "OCCNc1[c]ccc(O)c1 + hydrogen atom ([H])", "bond_dissociation_enthalpy_kj_per_mol": 474.3}
{"bond": "C-H", "radicals_formed": "OCCNc1[c]c(O)ccc1 + hydrogen atom ([H])", "bond_dissociation_enthalpy_kj_per_mol": 474.7}
{"bond": "C-H", "radicals_formed": "OCCNc1cc[c]c(O)c1 + hydrogen atom ([H])", "bond_dissociation_enthalpy_kj_per_mol": 478.6}

### OCCNc1cccc(S)c1

{"bond": "C-N", "radicals_formed": "[CH2]CO + [NH]c1cccc(S)c1", "bond_dissociation_enthalpy_kj_per_mol": 313.4}
{"bond": "C-C", "radicals_formed": "[CH2]O + [CH2]Nc1cccc(S)c1", "bond_dissociation_enthalpy_kj_per_mol": 330.4}
{"bond": "S-H", "radicals_formed": "OCCNc1cccc([S])c1 + hydrogen atom ([H])", "bond_dissociation_enthalpy_kj_per_mol": 334.0}
{"bond": "N-H", "radicals_formed": "OCC[N]c1cccc(S)c1 + hydrogen atom ([H])", "bond_dissociation_enthalpy_kj_per_mol": 366.6}
{"bond": "C-S", "radicals_formed": "OCCNc1c[c]ccc1 + sulfanyl radical ([SH])", "bond_dissociation_enthalpy_kj_per_mol": 367.3}
{"bond": "C-H", "radicals_formed": "OC[CH]Nc1cccc(S)c1 + hydrogen atom ([H])", "bond_dissociation_enthalpy_kj_per_mol": 377.1}
{"bond": "C-H", "radicals_formed": "O[CH]CNc1cccc(S)c1 + hydrogen atom ([H])", "bond_dissociation_enthalpy_kj_per_mol": 393.0}
{"bond": "C-O", "radicals_formed": "hydroxyl radical ([OH]) + [CH2]CNc1cccc(S)c1", "bond_dissociation_enthalpy_kj_per_mol": 399.4}
{"bond": "C-N", "radicals_formed": "[NH]CCO + Sc1c[c]ccc1", "bond_dissociation_enthalpy_kj_per_mol": 418.6}
{"bond": "O-H", "radicals_formed": "[O]CCNc1cccc(S)c1 + hydrogen atom ([H])", "bond_dissociation_enthalpy_kj_per_mol": 441.9}
{"bond": "C-H", "radicals_formed": "OCCNc1c[c]cc(S)c1 + hydrogen atom ([H])", "bond_dissociation_enthalpy_kj_per_mol": 469.7}
{"bond": "C-H", "radicals_formed": "OCCNc1[c]c(S)ccc1 + hydrogen atom ([H])", "bond_dissociation_enthalpy_kj_per_mol": 472.7}
{"bond": "C-H", "radicals_formed": "OCCNc1[c]ccc(S)c1 + hydrogen atom ([H])", "bond_dissociation_enthalpy_kj_per_mol": 473.7}
{"bond": "C-H", "radicals_formed": "OCCNc1cc[c]c(S)c1 + hydrogen atom ([H])", "bond_dissociation_enthalpy_kj_per_mol": 476.6}

### OCNc1cccc(-c2ccccc2)c1

{"bond": "C-N", "radicals_formed": "[CH2]O + [NH]c1cccc(-c2ccccc2)c1", "bond_dissociation_enthalpy_kj_per_mol": 313.9}
{"bond": "N-H", "radicals_formed": "OC[N]c1cccc(-c2ccccc2)c1 + hydrogen atom ([H])", "bond_dissociation_enthalpy_kj_per_mol": 375.9}
{"bond": "C-O", "radicals_formed": "hydroxyl radical ([OH]) + [CH2]Nc1cccc(-c2ccccc2)c1", "bond_dissociation_enthalpy_kj_per_mol": 376.5}
{"bond": "C-H", "radicals_formed": "O[CH]Nc1cccc(-c2ccccc2)c1 + hydrogen atom ([H])", "bond_dissociation_enthalpy_kj_per_mol": 393.0}
{"bond": "C-N", "radicals_formed": "[NH]CO + [c]1cccc(-c2ccccc2)c1", "bond_dissociation_enthalpy_kj_per_mol": 423.4}
{"bond": "O-H", "radicals_formed": "[O]CNc1cccc(-c2ccccc2)c1 + hydrogen atom ([H])", "bond_dissociation_enthalpy_kj_per_mol": 445.3}
{"bond": "C-H", "radicals_formed": "OCNc1[c]c(-c2ccccc2)ccc1 + hydrogen atom ([H])", "bond_dissociation_enthalpy_kj_per_mol": 466.9}
{"bond": "C-H", "radicals_formed": "OCNc1[c]ccc(-c2ccccc2)c1 + hydrogen atom ([H])", "bond_dissociation_enthalpy_kj_per_mol": 469.4}
{"bond": "C-H", "radicals_formed": "OCNc1c[c]cc(-c2ccccc2)c1 + hydrogen atom ([H])", "bond_dissociation_enthalpy_kj_per_mol": 470.7}
{"bond": "C-H", "radicals_formed": "OCNc1cccc(-c2[c]cccc2)c1 + hydrogen atom ([H])", "bond_dissociation_enthalpy_kj_per_mol": 470.8}
{"bond": "C-H", "radicals_formed": "OCNc1cccc(-c2c[c]ccc2)c1 + hydrogen atom ([H])", "bond_dissociation_enthalpy_kj_per_mol": 471.0}
{"bond": "C-H", "radicals_formed": "OCNc1cccc(-c2cc[c]cc2)c1 + hydrogen atom ([H])", "bond_dissociation_enthalpy_kj_per_mol": 472.6}
{"bond": "C-H", "radicals_formed": "OCNc1cc[c]c(-c2ccccc2)c1 + hydrogen atom ([H])", "bond_dissociation_enthalpy_kj_per_mol": 475.6}
{"bond": "C-C", "radicals_formed": "OCNc1c[c]ccc1 + phenyl radical ([c]1ccccc1)", "bond_dissociation_enthalpy_kj_per_mol": 493.5}

### OCNc1cccc(Br)c1

{"bond": "C-N", "radicals_formed": "[CH2]O + [NH]c1cccc(Br)c1", "bond_dissociation_enthalpy_kj_per_mol": 315.4}
{"bond": "C-Br", "radicals_formed": "OCNc1c[c]ccc1 + bromine atom ([Br])", "bond_dissociation_enthalpy_kj_per_mol": 343.2}
{"bond": "C-O", "radicals_formed": "hydroxyl radical ([OH]) + [CH2]Nc1cccc(Br)c1", "bond_dissociation_enthalpy_kj_per_mol": 375.6}
{"bond": "N-H", "radicals_formed": "OC[N]c1cccc(Br)c1 + hydrogen atom ([H])", "bond_dissociation_enthalpy_kj_per_mol": 378.2}
{"bond": "C-H", "radicals_formed": "O[CH]Nc1cccc(Br)c1 + hydrogen atom ([H])", "bond_dissociation_enthalpy_kj_per_mol": 392.7}
{"bond": "C-N", "radicals_formed": "[NH]CO + Brc1c[c]ccc1", "bond_dissociation_enthalpy_kj_per_mol": 423.5}
{"bond": "O-H", "radicals_formed": "[O]CNc1cccc(Br)c1 + hydrogen atom ([H])", "bond_dissociation_enthalpy_kj_per_mol": 445.5}
{"bond": "C-H", "radicals_formed": "OCNc1[c]ccc(Br)c1 + hydrogen atom ([H])", "bond_dissociation_enthalpy_kj_per_mol": 470.5}
{"bond": "C-H", "radicals_formed": "OCNc1c[c]cc(Br)c1 + hydrogen atom ([H])", "bond_dissociation_enthalpy_kj_per_mol": 471.2}
{"bond": "C-H", "radicals_formed": "OCNc1[c]c(Br)ccc1 + hydrogen atom ([H])", "bond_dissociation_enthalpy_kj_per_mol": 472.6}
{"bond": "C-H", "radicals_formed": "OCNc1cc[c]c(Br)c1 + hydrogen atom ([H])", "bond_dissociation_enthalpy_kj_per_mol": 481.3}

### OCNc1cccc(C(F)(F)F)c1

{"bond": "C-N", "radicals_formed": "[CH2]O + [NH]c1cccc(C(F)(F)F)c1", "bond_dissociation_enthalpy_kj_per_mol": 317.8}
{"bond": "C-O", "radicals_formed": "hydroxyl radical ([OH]) + [CH2]Nc1cccc(C(F)(F)F)c1", "bond_dissociation_enthalpy_kj_per_mol": 376.0}
{"bond": "N-H", "radicals_formed": "OC[N]c1cccc(C(F)(F)F)c1 + hydrogen atom ([H])", "bond_dissociation_enthalpy_kj_per_mol": 380.5}
{"bond": "C-H", "radicals_formed": "O[CH]Nc1cccc(C(F)(F)F)c1 + hydrogen atom ([H])", "bond_dissociation_enthalpy_kj_per_mol": 392.6}
{"bond": "C-N", "radicals_formed": "[NH]CO + FC(F)(F)c1c[c]ccc1", "bond_dissociation_enthalpy_kj_per_mol": 426.0}
{"bond": "O-H", "radicals_formed": "[O]CNc1cccc(C(F)(F)F)c1 + hydrogen atom ([H])", "bond_dissociation_enthalpy_kj_per_mol": 445.9}
{"bond": "C-C", "radicals_formed": "OCNc1c[c]ccc1 + F[C](F)F", "bond_dissociation_enthalpy_kj_per_mol": 462.4}
{"bond": "C-H", "radicals_formed": "OCNc1c[c]cc(C(F)(F)F)c1 + hydrogen atom ([H])", "bond_dissociation_enthalpy_kj_per_mol": 472.8}
{"bond": "C-H", "radicals_formed": "OCNc1[c]c(C(F)(F)F)ccc1 + hydrogen atom ([H])", "bond_dissociation_enthalpy_kj_per_mol": 473.4}
{"bond": "C-H", "radicals_formed": "OCNc1[c]ccc(C(F)(F)F)c1 + hydrogen atom ([H])", "bond_dissociation_enthalpy_kj_per_mol": 475.4}
{"bond": "C-H", "radicals_formed": "OCNc1cc[c]c(C(F)(F)F)c1 + hydrogen atom ([H])", "bond_dissociation_enthalpy_kj_per_mol": 481.1}
{"bond": "C-F", "radicals_formed": "OCNc1cccc([C](F)F)c1 + fluorine atom ([F])", "bond_dissociation_enthalpy_kj_per_mol": 500.8}